## Enthalpies of homolysis of O=C1CCC(F)CC1, calculated (gas phase, 298.15 K, ±0.5 kcal/mol)

{"bond": "C-F", "radicals_formed": "O=C1CC[CH]CC1 + fluorine atom, [F]", "enthalpy_of_homolysis_kcal_per_mol": 115.4}
{"bond": "C-H", "radicals_formed": "O=C1C[CH]C(F)CC1 + hydrogen atom, [H]", "enthalpy_of_homolysis_kcal_per_mol": 99.7}
{"bond": "C-H", "radicals_formed": "O=C1CC[C](F)CC1 + hydrogen atom, [H]", "enthalpy_of_homolysis_kcal_per_mol": 99.5}
{"bond": "C-H", "radicals_formed": "O=C1[CH]CC(F)CC1 + hydrogen atom, [H]", "enthalpy_of_homolysis_kcal_per_mol": 92.1}